**Reaction enthalpies from bond strengths, calculated (gas phase, 298.15 K, bond dissociation enthalpies in kcal/mol, from a machine-learned potential, ±0.5 kcal/mol)**

NC(=O)N1CC(CO)CC1=O + C → CC(N)=O + O=C1CC(CO)CN1
Broken: C-N in NC(=O)N1CC(CO)CC1=O 103.6, C-H in C 104.7
Formed: C-C in CC(N)=O 87.7, N-H in O=C1CC(CO)CN1 108.1
ΔH = 208.3 - 195.8 = 12.5 kcal/mol